**Calculated geometry (isolated molecules, Å, at the energy minimum)**

19
C7H10FN
H -1.576 1.277 -1.781
C 0.420 -0.745 0.930
C -0.722 0.905 -1.217
C 0.587 -1.137 -0.543
H 1.192 1.261 0.738
C -0.581 -0.608 -1.367
C 0.277 0.775 1.081
H -1.504 -1.096 -1.041
H -1.824 0.867 0.628
H -0.442 -0.868 -2.415
N 2.455 -1.607 2.339
H 1.525 -0.714 -0.911
F -0.958 2.651 0.369
C 1.548 -1.232 1.728
H -0.480 -1.227 1.321
H 0.172 1.405 -1.597
C -0.882 1.268 0.242
H 0.126 1.045 2.125
H 0.665 -2.220 -0.629
SMILES: N#C[C@@H]1CCC[C@H](F)C1